Calculated heats of reaction (gas phase, 298.15 K, ±0.02 eV):

| reaction | type | ΔH (eV) |
| --- | --- | --- |
| BrC1NC1C1CO1 + O (water) -> OCC(O)C1NC1Br | opening of the epoxide with water | -1.048 |
| BrC1NC1C1CO1 + N (ammonia) -> NC1NC1C1CO1 + Br (hydrogen bromide) | exchange of bromine for amino | -0.030 |
| O=CCCC(=O)[SiH3] + NO (hydroxylamine) -> O=C([SiH3])CCC=NO + O (water) | oxime formation | -0.549 |
| O=CCCC(=O)[SiH3] + CO (methanol) -> COC(O)CCC(=O)[SiH3] | addition of methanol to the carbonyl group | -0.528 |
| COC1CCC(N)CC1 + ClCl (chlorine) -> COC1CCC(N)C(Cl)C1 + Cl (hydrogen chloride) | chlorination of a saturated carbon | -1.406 |
| COC1CCC(N)CC1 + ClCl (chlorine) -> COC1CCC(N)CC1Cl + Cl (hydrogen chloride) | chlorination of a saturated carbon | -1.321 |
| C=CS(=O)(=O)CCSC + C=CC=C (1,3-butadiene) -> CSCCS(=O)(=O)C1CC=CCC1 | Diels-Alder reaction with 1,3-butadiene | -1.877 |
| C=CS(=O)(=O)CCSC + Br (hydrogen bromide) -> CSCCS(=O)(=O)C(C)Br | addition of hydrogen bromide to the C=C bond | -0.787 |
| COC(=O)C(O)[N+](=O)[O-] -> COC(=O)C(=O)[N+](=O)[O-] + [H][H] (hydrogen) | loss of hydrogen from the alcohol | 1.261 |
| COC(=O)C(O)[N+](=O)[O-] + ClCl (chlorine) -> O=C(OCCl)C(O)[N+](=O)[O-] + Cl (hydrogen chloride) | chlorination of a saturated carbon | -1.146 |
| CCOC(=O)C(O)C#N -> CCOC(=O)C(=O)C#N + [H][H] (hydrogen) | loss of hydrogen from the alcohol | 1.171 |
| CCOC(=O)C(O)C#N + C (methane) -> CC (ethane) + COC(=O)C(O)C#N | exchange of groups with methane | 0.259 |
| CCC(Br)OC + Cl (hydrogen chloride) -> CCC(Cl)OC + Br (hydrogen bromide) | exchange of bromine for chlorine | 0.071 |
| CCC(Br)OC + C (methane) -> CC (ethane) + COC(C)Br | exchange of groups with methane | 0.118 |